# Electron affinities of radicals, computed (isolated molecules, 298.15 K, ±2 kJ/mol)

radical: anion; electron affinity (kJ/mol)
- [NH]Cc1cncnn1: [NH-]Cc1cncnn1; 157
- C=COC(=O)[CH]COC: C=COC(=O)[CH-]COC; 225